# Computed enthalpies of isomers (gas phase, 298.15 K)

## C11H12F2O3 (±0.7 kcal/mol)

isomer                            ΔH relative to the lowest isomer listed (kcal/mol)
COc1ccc(CC(=O)[C@@H](O)C(F)F)cc1  8.5
O=C(CC(F)F)C[C@@H](O)Oc1ccccc1    0.0

## C12H16N2O4 (±0.3 kcal/mol)

isomer                                                      ΔH relative to the lowest isomer listed (kcal/mol)
C#C[C@@H](N)OC(=O)[C@@H]1CN[C@@H]2CC[C@@H](C(=O)O)[C@H]21   10.8
C#C[C@@H](N)OC(=O)[C@@H]1CN[C@@H]2CC[C@@H](C(=O)O)[C@@H]21  1.1
C#C[C@@H](N)OC(=O)[C@@H]1CN[C@H]2CC[C@@H](C(=O)O)[C@H]21    0.0
C#C[C@@H](N)OC(=O)[C@@H]1CN[C@@H]2CC[C@H](C(=O)O)[C@H]21    9.0

## C13H17FO3 (±0.7 kcal/mol)

isomer                           ΔH relative to the lowest isomer listed (kcal/mol)
COc1ccc(C[C@@H](C)OC(=O)CCF)cc1  0.0
COC(CC(C)=O)(Cc1ccc(F)cc1)OC     14.8
COCC[C@@H](C)OC(=O)Cc1ccc(F)cc1  1.0
CCOc1c(F)cccc1C(=O)OCC(C)C       3.3